**Computed conformers (isolated molecules, atoms numbered as in the SMILES, hydrogens last, ±0.4 kJ/mol)**

COC(CP(C)C)(NC(C)=O)OC

conformer: shape | ΔE (kJ/mol)
- 1: C1-O2-C3-C4 -55°; O2-C3-C4-P5 -49°; C3-C4-P5-C6 177°; O2-C3-N8-C9 180°; C3-N8-C9-C10 180° | 0.00
- 2: C1-O2-C3-C4 61°; O2-C3-C4-P5 -92°; C3-C4-P5-C6 175°; O2-C3-N8-C9 179°; C3-N8-C9-C10 179° | 3.91
- 3: C1-O2-C3-C4 74°; O2-C3-C4-P5 59°; C3-C4-P5-C6 -93°; O2-C3-N8-C9 -149°; C3-N8-C9-C10 166° | 7.78
- 4: C1-O2-C3-C4 62°; O2-C3-C4-P5 39°; C3-C4-P5-C6 175°; O2-C3-N8-C9 -161°; C3-N8-C9-C10 179° | 11.85
- 5: C1-O2-C3-C4 174°; O2-C3-C4-P5 70°; C3-C4-P5-C6 -164°; O2-C3-N8-C9 171°; C3-N8-C9-C10 -18° | 14.95

COC(CP(C)C)(OC)C(F)(F)F

- 1: C1-O2-C3-C4 -179°; O2-C3-C4-P5 35°; C3-C4-P5-C6 173°; O2-C3-O8-C9 -65°; O2-C3-C10-F11 49° | 0.00
- 2: C1-O2-C3-C4 -57°; O2-C3-C4-P5 -170°; C3-C4-P5-C6 -179°; O2-C3-O8-C9 54°; O2-C3-C10-F11 -43° | 4.81
- 3: C1-O2-C3-C4 -172°; O2-C3-C4-P5 -168°; C3-C4-P5-C6 -73°; O2-C3-O8-C9 -58°; O2-C3-C10-F11 -176° | 10.32
- 4: C1-O2-C3-C4 -176°; O2-C3-C4-P5 -55°; C3-C4-P5-C6 86°; O2-C3-O8-C9 -178°; O2-C3-C10-F11 37° | 14.13

COC(CP(C)C)(OC)C(N)=O

- 1: C1-O2-C3-C4 -56°; O2-C3-C4-P5 -47°; C3-C4-P5-C6 -82°; O2-C3-O8-C9 65°; O2-C3-C10-N11 2° | 0.00
- 2: C1-O2-C3-C4 -58°; O2-C3-C4-P5 -157°; C3-C4-P5-C6 -68°; O2-C3-O8-C9 60°; O2-C3-C10-N11 29° | 6.38
- 3: C1-O2-C3-C4 175°; O2-C3-C4-P5 -64°; C3-C4-P5-C6 -91°; O2-C3-O8-C9 -60°; O2-C3-C10-N11 -146° | 9.39
- 4: C1-O2-C3-C4 -61°; O2-C3-C4-P5 -59°; C3-C4-P5-C6 -64°; O2-C3-O8-C9 63°; O2-C3-C10-N11 1° | 11.32
- 5: C1-O2-C3-C4 51°; O2-C3-C4-P5 175°; C3-C4-P5-C6 -93°; O2-C3-O8-C9 -51°; O2-C3-C10-N11 -96° | 11.64

COC(CP(C)C)(OC)OC(C)=O

- 1: C1-O2-C3-C4 -178°; O2-C3-C4-P5 76°; C3-C4-P5-C6 176°; O2-C3-O8-C9 67°; O2-C3-O10-C11 -171° | 0.00
- 2: C1-O2-C3-C4 -56°; O2-C3-C4-P5 -45°; C3-C4-P5-C6 -174°; O2-C3-O8-C9 -51°; O2-C3-O10-C11 176° | 5.02
- 3: C1-O2-C3-C4 -54°; O2-C3-C4-P5 91°; C3-C4-P5-C6 -173°; O2-C3-O8-C9 51°; O2-C3-O10-C11 65° | 6.82
- 4: C1-O2-C3-C4 -179°; O2-C3-C4-P5 -66°; C3-C4-P5-C6 43°; O2-C3-O8-C9 -66°; O2-C3-O10-C11 -179° | 10.14
- 5: C1-O2-C3-C4 141°; O2-C3-C4-P5 -170°; C3-C4-P5-C6 -86°; O2-C3-O8-C9 54°; O2-C3-O10-C11 76° | 10.92

COC(CS(C)(=O)=O)(OC)[C@@H]1CO1

- 1: C1-O2-C3-C4 176°; O2-C3-C4-S5 28°; C3-C4-S5-C6 -71°; O2-C3-O9-C10 -58°; O2-C3-C11-C12 142° | 0.00
- 2: C1-O2-C3-C4 61°; O2-C3-C4-S5 -170°; C3-C4-S5-C6 -158°; O2-C3-O9-C10 -63°; O2-C3-C11-C12 7° | 1.96
- 3: C1-O2-C3-C4 72°; O2-C3-C4-S5 37°; C3-C4-S5-C6 43°; O2-C3-O9-C10 60°; O2-C3-C11-C12 161° | 2.15
- 4: C1-O2-C3-C4 -62°; O2-C3-C4-S5 -158°; C3-C4-S5-C6 -167°; O2-C3-O9-C10 66°; O2-C3-C11-C12 32° | 5.04
- 5: C1-O2-C3-C4 140°; O2-C3-C4-S5 -51°; C3-C4-S5-C6 85°; O2-C3-O9-C10 42°; O2-C3-C11-C12 -121° | 9.90

COC(CS(C)(=O)=O)(OC)[S@@](C)=O

- 1: C1-O2-C3-C4 178°; O2-C3-C4-S5 -30°; C3-C4-S5-C6 73°; O2-C3-O9-C10 64°; O2-C3-S11-C12 179° | 0.00
- 2: C1-O2-C3-C4 47°; O2-C3-C4-S5 155°; C3-C4-S5-C6 53°; O2-C3-O9-C10 -52°; O2-C3-S11-C12 -37° | 13.33
- 3: C1-O2-C3-C4 32°; O2-C3-C4-S5 70°; C3-C4-S5-C6 82°; O2-C3-O9-C10 -9°; O2-C3-S11-C12 -50° | 13.67
- 4: C1-O2-C3-C4 -175°; O2-C3-C4-S5 -75°; C3-C4-S5-C6 50°; O2-C3-O9-C10 -57°; O2-C3-S11-C12 179° | 14.06
- 5: C1-O2-C3-C4 -172°; O2-C3-C4-S5 28°; C3-C4-S5-C6 -73°; O2-C3-O9-C10 -70°; O2-C3-S11-C12 42° | 17.12